**Calculated reaction enthalpies from bond strengths (gas phase, 298.15 K, bond dissociation enthalpies in kJ/mol, ±2 kJ/mol)**

C=CC(OC(C)=N)C(=O)O + N -> CC(=N)N + C=CC(O)C(=O)O; broken C-O in C=CC(OC(C)=N)C(=O)O 415, N-H in N 449; formed C-N in CC(=N)N 404, O-H in C=CC(O)C(=O)O 457; ΔH 864 - 861 = 3 kJ/mol